Molecules relaxed and distorted: calculated positions (Å); atoms in the order of the SMILES, hydrogens last

C=C[C@H](F)O/C=C\C(=O)O

Relaxed:
17
positions
C -2.390 -0.384 1.227
C -2.461 0.667 0.416
C -1.310 1.155 -0.395
F -1.682 1.233 -1.725
O -0.248 0.268 -0.270
C 0.920 0.680 -0.798
C 2.060 -0.005 -0.658
C 2.178 -1.256 0.099
O 1.312 -1.816 0.722
O 3.442 -1.739 0.026
H -3.255 -0.693 1.795
H -1.475 -0.948 1.334
H -3.371 1.239 0.298
H -0.997 2.165 -0.118
H 0.887 1.600 -1.369
H 2.947 0.385 -1.129
H 3.441 -2.551 0.546

0.843 eV higher:
17
positions
C -2.418 -0.372 1.243
C -2.426 0.667 0.433
C -1.258 1.113 -0.442
F -1.663 1.205 -1.779
O -0.174 0.278 -0.291
C 0.884 0.702 -0.823
C 2.075 -0.011 -0.680
C 2.095 -1.238 0.157
O 1.315 -1.825 0.783
O 3.472 -1.713 0.067
H -3.288 -0.702 1.793
H -1.486 -0.965 1.309
H -3.406 1.245 0.231
H -0.970 2.195 -0.136
H 0.907 1.618 -1.355
H 2.966 0.404 -1.116
H 3.471 -2.550 0.557

NCOCOC[SiH3]

Relaxed:
18
positions
N 1.667 -1.168 2.463
C 1.565 -0.500 1.212
O 0.668 0.617 1.289
C 0.640 1.366 0.114
O 0.073 0.680 -0.969
C -1.316 0.414 -0.784
Si -1.913 -0.578 -2.264
H 0.776 -1.554 2.737
H 1.963 -0.527 3.185
H 2.548 -0.128 0.911
H 1.206 -1.197 0.456
H 1.651 1.627 -0.209
H 0.061 2.263 0.344
H -1.871 1.354 -0.693
H -1.479 -0.146 0.142
H -3.354 -0.852 -2.092
H -1.179 -1.854 -2.337
H -1.706 0.184 -3.508

0.206 eV higher:
18
positions
N 1.653 -1.171 2.506
C 1.542 -0.494 1.245
O 0.686 0.607 1.303
C 0.649 1.346 0.110
O 0.088 0.670 -0.997
C -1.296 0.424 -0.746
Si -1.941 -0.588 -2.292
H 0.746 -1.530 2.763
H 1.958 -0.540 3.198
H 2.532 -0.099 0.917
H 1.214 -1.199 0.439
H 1.664 1.578 -0.220
H 0.064 2.206 0.344
H -1.872 1.351 -0.716
H -1.448 -0.147 0.154
H -3.347 -0.862 -2.113
H -1.182 -1.872 -2.307
H -1.704 0.190 -3.509